Enthalpies of homolysis of CC(=O)OOCCO, computed (gas phase, 298.15 K, some bonds left out, ±0.5 kcal/mol)

bond,radicals formed,enthalpy of homolysis (kcal/mol)
C-O,C[C]=O + [O]OCCO,80.4
O-O,CC([O])=O + [O]CCO,38.9
C-O,CC(=O)O[O] + [CH2]CO,79.8
C-O,[CH2]COOC(C)=O + [OH],98.5
C-H,[CH2]C(=O)OOCCO + [H],98.9
C-H,CC(=O)OOC[CH]O + [H],93.9
O-H,CC(=O)OOCC[O] + [H],109.3